# Conformers, calculated (isolated molecules, atoms numbered as in the SMILES, hydrogens last, from a machine-learned potential, ±0.1 kcal/mol)

## NC(=O)C/C(S)=N\O

{"conformer": "1", "shape": "H9-N1-C2-O3 -5°; N1-C2-C4-C5 -65°; C2-C4-C5-S6 -91°; C4-C5-S6-H13 177°; C5-N7-O8-H14 174°; hydrogen bond N1-H···O8 2.09 Å", "delta_e_kcal_per_mol": 0.00}
{"conformer": "2", "shape": "H9-N1-C2-O3 9°; N1-C2-C4-C5 79°; C2-C4-C5-S6 86°; C4-C5-S6-H13 -22°; C5-N7-O8-H14 -175°; hydrogen bond N1-H···O8 2.27 Å", "delta_e_kcal_per_mol": 0.25}

## Nc1ccc(C#CCC2CCC2)cc1

{"conformer": "1", "shape": "H15-N1-C2-C3 157°; C7-C8-C9-C10 -53°", "delta_e_kcal_per_mol": 0.00}
{"conformer": "2", "shape": "H15-N1-C2-C3 26°; C7-C8-C9-C10 69°", "delta_e_kcal_per_mol": 0.27}
{"conformer": "3", "shape": "H15-N1-C2-C3 -157°; C7-C8-C9-C10 51°", "delta_e_kcal_per_mol": 0.99}

## C[S@@](=O)C(Cl)Cl

{"conformer": "1", "shape": "C1-S2-C4-Cl5 -56°", "delta_e_kcal_per_mol": 0.00}
{"conformer": "2", "shape": "C1-S2-C4-Cl5 67°", "delta_e_kcal_per_mol": 1.11}
{"conformer": "3", "shape": "C1-S2-C4-Cl5 174°", "delta_e_kcal_per_mol": 2.16}

## NS(=O)(=O)[C@@H]1SC[C@@H](C#CCC(=O)c2n[nH]c(C(F)(F)F)n2)S1

{"conformer": "1", "shape": "H24-N1-S2-O3 13°; N1-S2-C5-S6 176°; C10-C11-C12-O13 121°; C11-C12-C14-N15 159°; N16-C17-C18-F19 -120°", "delta_e_kcal_per_mol": 0.00}
{"conformer": "2", "shape": "H24-N1-S2-O3 130°; N1-S2-C5-S6 57°; C10-C11-C12-O13 121°; C11-C12-C14-N15 157°; N16-C17-C18-F19 0°", "delta_e_kcal_per_mol": 0.58}
{"conformer": "3", "shape": "H24-N1-S2-O3 16°; N1-S2-C5-S6 176°; C10-C11-C12-O13 118°; C11-C12-C14-N15 161°; N16-C17-C18-F19 125°", "delta_e_kcal_per_mol": 1.28}
{"conformer": "4", "shape": "H24-N1-S2-O3 -16°; N1-S2-C5-S6 -53°; C10-C11-C12-O13 -2°; C11-C12-C14-N15 -177°; N16-C17-C18-F19 0°", "delta_e_kcal_per_mol": 1.78}
{"conformer": "5", "shape": "H24-N1-S2-O3 -145°; N1-S2-C5-S6 -53°; C10-C11-C12-O13 1°; C11-C12-C14-N15 -1°; N16-C17-C18-F19 -3°", "delta_e_kcal_per_mol": 2.09}

## NS(=O)(=O)[C@@H]1SC[C@H](C#CCC(=O)c2n[nH]c(C(F)(F)F)n2)S1

{"conformer": "1", "shape": "H24-N1-S2-O3 -15°; N1-S2-C5-S6 -63°; C10-C11-C12-O13 -130°; C11-C12-C14-N15 14°; N16-C17-C18-F19 -113°; hydrogen bond N16-H···O4 2.04 Å", "delta_e_kcal_per_mol": 0.00}
{"conformer": "2", "shape": "H24-N1-S2-O3 -146°; N1-S2-C5-S6 -61°; C10-C11-C12-O13 129°; C11-C12-C14-N15 -15°; N16-C17-C18-F19 110°; hydrogen bond N16-H···O4 2.02 Å", "delta_e_kcal_per_mol": 1.13}
{"conformer": "3", "shape": "H24-N1-S2-O3 48°; N1-S2-C5-S6 176°; C10-C11-C12-O13 121°; C11-C12-C14-N15 135°; N16-C17-C18-F19 125°", "delta_e_kcal_per_mol": 1.20}
{"conformer": "4", "shape": "H24-N1-S2-O3 -117°; N1-S2-C5-S6 176°; C10-C11-C12-O13 -3°; C11-C12-C14-N15 0°; N16-C17-C18-F19 1°", "delta_e_kcal_per_mol": 5.90}

## CS[C@@H]1CC[C@@H]1B(O)O

{"conformer": "1", "shape": "C1-S2-C3-C4 176°; C5-C6-B7-O8 -107°; C6-B7-O8-H19 -2°; C6-B7-O9-H20 -179°", "delta_e_kcal_per_mol": 0.00}
{"conformer": "2", "shape": "C1-S2-C3-C4 179°; C5-C6-B7-O8 -12°; C6-B7-O8-H19 -1°; C6-B7-O9-H20 177°", "delta_e_kcal_per_mol": 2.61}
{"conformer": "3", "shape": "C1-S2-C3-C4 -62°; C5-C6-B7-O8 -10°; C6-B7-O8-H19 -177°; C6-B7-O9-H20 176°", "delta_e_kcal_per_mol": 6.09}
{"conformer": "4", "shape": "C1-S2-C3-C4 39°; C5-C6-B7-O8 170°; C6-B7-O8-H19 175°; C6-B7-O9-H20 -179°", "delta_e_kcal_per_mol": 7.10}